Computed enthalpies of isomers (isolated molecules, 298.15 K)

C9H10N5O5PS (±1.3 kJ/mol)

| isomer | enthalpy above the lowest of these (kJ/mol) |
| --- | --- |
| C[P@@](c1nnco1)[C@](C#N)(OCc1cnco1)S(N)(=O)=O | 0 |
| C[P@@](c1nnco1)[C@@](C#N)(OCc1cnco1)S(N)(=O)=O | 6 |

C7H9F3S (±2 kJ/mol)

| isomer | enthalpy above the lowest of these (kJ/mol) |
| --- | --- |
| FC(F)(F)[C@@H]1C=CCC[C@H]1S | 0 |
| C=C[C@@H](C)S/C=C/C(F)(F)F | 90 |
| FC(F)(F)CC(=S)C1CCC1 | 94 |
| C=C[C@@H](S/C=C\C)C(F)(F)F | 100 |

C4H6ClNOS (±0.8 kJ/mol)

| isomer | enthalpy above the lowest of these (kJ/mol) |
| --- | --- |
| CS[C@@H]1C(=O)N[C@H]1Cl | 0 |
| CS[C@@H]1C(=O)N[C@@H]1Cl | 4 |

C10H19N5OS (±1.1 kJ/mol)

| isomer | enthalpy above the lowest of these (kJ/mol) |
| --- | --- |
| CN(C)[C@@H](C[C@H]1CCS[C@H](O)C1)c1nn[nH]n1 | 0 |
| CN(C)[C@@H](C[C@H]1CCS[C@@H](O)C1)c1nn[nH]n1 | 2 |
| CN(C)[C@@H](C[C@@H]1CCS[C@H](O)C1)c1nn[nH]n1 | 3 |